# Enthalpies of isomers of C15H26N2O2S (computed, isolated molecules, 298.15 K, machine-learned potential, ±0.9 kcal/mol)

isomer: ΔH relative to the lowest isomer listed (kcal/mol)
C=C(C=O)[C@]1(N)CC[C@H]([C@H](O)[C@H]2CCCCSC2)CN1: 0.0
NN[C@]12OC[C@H]1CS[C@H]2C[C@@H]1CC[C@H]2CCCC[C@@H]2O1: 6.4
C[C@H]1CNC[C@H]2[C@H](S)[C@@H]3CCCCCC[C@@]3([N+](=O)[O-])[C@@H]21: 39.3